## Calculated conformers (isolated molecules, atoms numbered as in the SMILES, hydrogens last, from a machine-learned potential, ±0.1 kcal/mol)

### CC(=O)NCNC(=O)[C@@H](N)F

| conformer | shape | ΔE (kcal/mol) |
| --- | --- | --- |
| 1 | C1-C2-N4-C5 -171°; C2-N4-C5-N6 69°; N4-C5-N6-C7 71°; C5-N6-C7-O8 6°; N6-C7-C9-N10 147° | 0.00 |
| 2 | C1-C2-N4-C5 -171°; C2-N4-C5-N6 71°; N4-C5-N6-C7 68°; C5-N6-C7-O8 7°; N6-C7-C9-N10 -95° | 0.04 |
| 3 | C1-C2-N4-C5 172°; C2-N4-C5-N6 -70°; N4-C5-N6-C7 -66°; C5-N6-C7-O8 -6°; N6-C7-C9-N10 -98° | 0.23 |
| 4 | C1-C2-N4-C5 -173°; C2-N4-C5-N6 74°; N4-C5-N6-C7 71°; C5-N6-C7-O8 3°; N6-C7-C9-N10 -143° | 0.51 |
| 5 | C1-C2-N4-C5 172°; C2-N4-C5-N6 -71°; N4-C5-N6-C7 -69°; C5-N6-C7-O8 -7°; N6-C7-C9-N10 20° | 0.71 |

### CC(=O)NCNC(=O)C(N)N

| conformer | shape | ΔE (kcal/mol) |
| --- | --- | --- |
| 1 | C1-C2-N4-C5 -174°; C2-N4-C5-N6 75°; N4-C5-N6-C7 69°; C5-N6-C7-O8 5°; N6-C7-C9-N10 25° | 0.00 |
| 2 | C1-C2-N4-C5 -169°; C2-N4-C5-N6 72°; N4-C5-N6-C7 68°; C5-N6-C7-O8 5°; N6-C7-C9-N10 148° | 0.02 |
| 3 | C1-C2-N4-C5 -170°; C2-N4-C5-N6 75°; N4-C5-N6-C7 66°; C5-N6-C7-O8 5°; N6-C7-C9-N10 -20° | 0.36 |
| 4 | C1-C2-N4-C5 -173°; C2-N4-C5-N6 73°; N4-C5-N6-C7 66°; C5-N6-C7-O8 8°; N6-C7-C9-N10 101° | 1.40 |
| 5 | C1-C2-N4-C5 175°; C2-N4-C5-N6 -73°; N4-C5-N6-C7 -69°; C5-N6-C7-O8 -5°; N6-C7-C9-N10 95° | 1.47 |

### CC(=O)NCNC(=O)[C@@H](N)N(C)C

| conformer | shape | ΔE (kcal/mol) |
| --- | --- | --- |
| 1 | C1-C2-N4-C5 169°; C2-N4-C5-N6 -70°; N4-C5-N6-C7 -65°; C5-N6-C7-O8 -9°; N6-C7-C9-N10 -165°; hydrogen bond N10-H···O8 2.13 Å | 0.00 |
| 2 | C1-C2-N4-C5 -174°; C2-N4-C5-N6 78°; N4-C5-N6-C7 70°; C5-N6-C7-O8 4°; N6-C7-C9-N10 -158°; hydrogen bond N10-H···O8 2.15 Å | 1.00 |
| 3 | C1-C2-N4-C5 -173°; C2-N4-C5-N6 71°; N4-C5-N6-C7 66°; C5-N6-C7-O8 8°; N6-C7-C9-N10 -15° | 1.91 |
| 4 | C1-C2-N4-C5 170°; C2-N4-C5-N6 -71°; N4-C5-N6-C7 -66°; C5-N6-C7-O8 -4°; N6-C7-C9-N10 -21° | 2.77 |
| 5 | C1-C2-N4-C5 171°; C2-N4-C5-N6 -62°; N4-C5-N6-C7 -60°; C5-N6-C7-O8 -19°; N6-C7-C9-N10 -80° | 4.27 |

### CC(=O)NCNC(=O)[C@@H](N)OC(C)=O

| conformer | shape | ΔE (kcal/mol) |
| --- | --- | --- |
| 1 | C1-C2-N4-C5 167°; C2-N4-C5-N6 -61°; N4-C5-N6-C7 -55°; C5-N6-C7-O8 -14°; N6-C7-C9-N10 164°; hydrogen bond N6-H···O14 2.06 Å | 0.00 |
| 2 | C1-C2-N4-C5 -172°; C2-N4-C5-N6 62°; N4-C5-N6-C7 65°; C5-N6-C7-O8 19°; N6-C7-C9-N10 -85° | 1.19 |
| 3 | C1-C2-N4-C5 -171°; C2-N4-C5-N6 70°; N4-C5-N6-C7 67°; C5-N6-C7-O8 5°; N6-C7-C9-N10 36° | 2.18 |
| 4 | C1-C2-N4-C5 169°; C2-N4-C5-N6 -72°; N4-C5-N6-C7 -67°; C5-N6-C7-O8 -9°; N6-C7-C9-N10 31° | 2.39 |
| 5 | C1-C2-N4-C5 -174°; C2-N4-C5-N6 79°; N4-C5-N6-C7 68°; C5-N6-C7-O8 1°; N6-C7-C9-N10 175°; hydrogen bond N6-H···O14 2.07 Å; hydrogen bond N10-H···O8 2.15 Å | 2.78 |